## Calculated bond dissociation enthalpy by substituent (isolated molecules, 298.15 K, ±2 kJ/mol)

| substituent | molecule | product | bond dissociation enthalpy (kJ/mol) |
| --- | --- | --- | --- |
| tert-butyl | CC(C)(C)c1ccc(N)s1 | CC(C)(C)c1[c]cc(N)s1 + [H] | 478.0 |
| isopropyl | CC(C)c1ccc(N)s1 | CC(C)c1[c]cc(N)s1 + [H] | 480.0 |
| methyl | Cc1ccc(N)s1 | Cc1[c]cc(N)s1 + [H] | 480.3 |
| benzyl | Nc1ccc(Cc2ccccc2)s1 | Nc1c[c]c(Cc2ccccc2)s1 + [H] | 480.6 |
| 2-oxopropyl | CC(=O)Cc1ccc(N)s1 | CC(=O)Cc1[c]cc(N)s1 + [H] | 480.7 |
| methoxymethyl | COCc1ccc(N)s1 | COCc1[c]cc(N)s1 + [H] | 480.7 |
| H | 2-aminothiophene, Nc1cccs1 | Nc1c[c]cs1 + [H] | 480.8 |
| vinyl | C=Cc1ccc(N)s1 | C=Cc1[c]cc(N)s1 + [H] | 481.8 |
| dimethylamino | CN(C)c1ccc(N)s1 | CN(C)c1[c]cc(N)s1 + [H] | 481.8 |
| amino | Nc1ccc(N)s1 | Nc1[c]cc(N)s1 + [H] | 482.9 |
| hydroxy | Nc1ccc(O)s1 | Nc1c[c]c(O)s1 + [H] | 485.3 |
| ethynyl | C#Cc1ccc(N)s1 | C#Cc1[c]cc(N)s1 + [H] | 485.3 |
| methoxycarbonyl | COC(=O)c1ccc(N)s1 | COC(=O)c1[c]cc(N)s1 + [H] | 486.2 |
| chloro | Nc1ccc(Cl)s1 | Nc1c[c]c(Cl)s1 + [H] | 488.0 |
| fluoro | Nc1ccc(F)s1 | Nc1c[c]c(F)s1 + [H] | 491.2 |

| substituent | molecule | product | bond dissociation enthalpy (kJ/mol) |
| --- | --- | --- | --- |
| dimethylamino | CN(C)c1ccc(C=O)cn1 | CN(C)c1[c]cc(C=O)cn1 + [H] | 465.2 |
| phenyl | O=Cc1ccc(-c2ccccc2)nc1 | O=Cc1c[c]c(-c2ccccc2)nc1 + [H] | 467.8 |
| tert-butyl | CC(C)(C)c1ccc(C=O)cn1 | CC(C)(C)c1[c]cc(C=O)cn1 + [H] | 468.6 |
| aminomethyl | NCc1ccc(C=O)cn1 | NCc1[c]cc(C=O)cn1 + [H] | 472.4 |
| vinyl | C=Cc1ccc(C=O)cn1 | C=Cc1[c]cc(C=O)cn1 + [H] | 472.5 |
| ethyl | CCc1ccc(C=O)cn1 | CCc1[c]cc(C=O)cn1 + [H] | 472.7 |
| isopropyl | CC(C)c1ccc(C=O)cn1 | CC(C)c1[c]cc(C=O)cn1 + [H] | 473.0 |
| benzyl | O=Cc1ccc(Cc2ccccc2)nc1 | O=Cc1c[c]c(Cc2ccccc2)nc1 + [H] | 473.4 |
| cyclopropyl | O=Cc1ccc(C2CC2)nc1 | O=Cc1c[c]c(C2CC2)nc1 + [H] | 473.6 |
| amino | Nc1ccc(C=O)cn1 | Nc1[c]cc(C=O)cn1 + [H] | 473.9 |
| H | 3-formylpyridine, O=Cc1cccnc1 | O=Cc1c[c]cnc1 + [H] | 474.8 |
| hydroxymethyl | O=Cc1ccc(CO)nc1 | O=Cc1c[c]c(CO)nc1 + [H] | 475.1 |
| methylthio | CSc1ccc(C=O)cn1 | CSc1[c]cc(C=O)cn1 + [H] | 475.9 |
| mercapto | O=Cc1ccc(S)nc1 | O=Cc1c[c]c(S)nc1 + [H] | 476.0 |
| ethynyl | C#Cc1ccc(C=O)cn1 | C#Cc1[c]cc(C=O)cn1 + [H] | 477.7 |
| acetamido | CC(=O)Nc1ccc(C=O)cn1 | CC(=O)Nc1[c]cc(C=O)cn1 + [H] | 477.9 |
| acetoxy | CC(=O)Oc1ccc(C=O)cn1 | CC(=O)Oc1[c]cc(C=O)cn1 + [H] | 479.1 |
| bromo | O=Cc1ccc(Br)nc1 | O=Cc1c[c]c(Br)nc1 + [H] | 479.3 |
| chloro | O=Cc1ccc(Cl)nc1 | O=Cc1c[c]c(Cl)nc1 + [H] | 480.1 |
| trifluoromethyl | O=Cc1ccc(C(F)(F)F)nc1 | O=Cc1c[c]c(C(F)(F)F)nc1 + [H] | 480.3 |
| cyano | N#Cc1ccc(C=O)cn1 | N#Cc1[c]cc(C=O)cn1 + [H] | 480.6 |
| methoxy | COc1ccc(C=O)cn1 | COc1[c]cc(C=O)cn1 + [H] | 480.8 |
| hydroxy | O=Cc1ccc(O)nc1 | O=Cc1c[c]c(O)nc1 + [H] | 481.6 |
| methoxycarbonyl | COC(=O)c1ccc(C=O)cn1 | COC(=O)c1[c]cc(C=O)cn1 + [H] | 481.9 |
| acetyl | CC(=O)c1ccc(C=O)cn1 | CC(=O)c1[c]cc(C=O)cn1 + [H] | 482.5 |
| fluoro | O=Cc1ccc(F)nc1 | O=Cc1c[c]c(F)nc1 + [H] | 482.6 |
| formyl | O=Cc1ccc(C=O)nc1 | O=Cc1c[c]c(C=O)nc1 + [H] | 483.0 |
| nitro | O=Cc1ccc([N+](=O)[O-])nc1 | O=Cc1c[c]c([N+](=O)[O-])nc1 + [H] | 483.5 |
| carbamoyl | NC(=O)c1ccc(C=O)cn1 | NC(=O)c1[c]cc(C=O)cn1 + [H] | 485.0 |
| methylsulfonyl | CS(=O)(=O)c1ccc(C=O)cn1 | CS(=O)(=O)c1[c]cc(C=O)cn1 + [H] | 485.7 |
| carboxy | O=Cc1ccc(C(=O)O)nc1 | O=Cc1c[c]c(C(=O)O)nc1 + [H] | 485.9 |

| substituent | molecule | product | bond dissociation enthalpy (kJ/mol) |
| --- | --- | --- | --- |
| carbamoyl | NC(=O)COC(=O)c1cccc(Cl)c1 | NC(=O)COC(=O)c1[c]c(Cl)ccc1 + [H] | 478.8 |
| aminomethyl | NCCOC(=O)c1cccc(Cl)c1 | NCCOC(=O)c1[c]c(Cl)ccc1 + [H] | 481.7 |
| hydroxymethyl | O=C(OCCO)c1cccc(Cl)c1 | O=C(OCCO)c1[c]c(Cl)ccc1 + [H] | 482.2 |
| isopropyl | CC(C)COC(=O)c1cccc(Cl)c1 | CC(C)COC(=O)c1[c]c(Cl)ccc1 + [H] | 482.4 |
| tert-butyl | CC(C)(C)COC(=O)c1cccc(Cl)c1 | CC(C)(C)COC(=O)c1[c]c(Cl)ccc1 + [H] | 482.4 |
| vinyl | C=CCOC(=O)c1cccc(Cl)c1 | C=CCOC(=O)c1[c]c(Cl)ccc1 + [H] | 482.6 |
| ethyl | CCCOC(=O)c1cccc(Cl)c1 | CCCOC(=O)c1[c]c(Cl)ccc1 + [H] | 482.7 |
| methoxy | COCOC(=O)c1cccc(Cl)c1 | COCOC(=O)c1[c]c(Cl)ccc1 + [H] | 482.8 |
| methyl | CCOC(=O)c1cccc(Cl)c1 | CCOC(=O)c1[c]c(Cl)ccc1 + [H] | 483.0 |
| cyclopropyl | O=C(OCC1CC1)c1cccc(Cl)c1 | O=C(OCC1CC1)c1[c]c(Cl)ccc1 + [H] | 483.1 |
| dimethylamino | CN(C)COC(=O)c1cccc(Cl)c1 | CN(C)COC(=O)c1[c]c(Cl)ccc1 + [H] | 483.1 |
| phenyl | O=C(OCc1ccccc1)c1cccc(Cl)c1 | O=C(OCc1ccccc1)c1[c]c(Cl)ccc1 + [H] | 483.1 |
| H | COC(=O)c1cccc(Cl)c1 | COC(=O)c1[c]c(Cl)ccc1 + [H] | 483.1 |
| amino | NCOC(=O)c1cccc(Cl)c1 | NCOC(=O)c1[c]c(Cl)ccc1 + [H] | 483.2 |
| formyl | O=CCOC(=O)c1cccc(Cl)c1 | O=CCOC(=O)c1[c]c(Cl)ccc1 + [H] | 483.3 |
| carboxy | O=C(O)COC(=O)c1cccc(Cl)c1 | O=C(O)COC(=O)c1[c]c(Cl)ccc1 + [H] | 483.5 |
| acetyl | CC(=O)COC(=O)c1cccc(Cl)c1 | CC(=O)COC(=O)c1[c]c(Cl)ccc1 + [H] | 483.5 |
| methoxycarbonyl | COC(=O)COC(=O)c1cccc(Cl)c1 | COC(=O)COC(=O)c1[c]c(Cl)ccc1 + [H] | 483.6 |
| fluoro | O=C(OCF)c1cccc(Cl)c1 | O=C(OCF)c1[c]c(Cl)ccc1 + [H] | 483.6 |
| mercapto | O=C(OCS)c1cccc(Cl)c1 | O=C(OCS)c1[c]c(Cl)ccc1 + [H] | 483.6 |
| nitro | O=C(OC[N+](=O)[O-])c1cccc(Cl)c1 | O=C(OC[N+](=O)[O-])c1[c]c(Cl)ccc1 + [H] | 483.6 |
| bromo | O=C(OCBr)c1cccc(Cl)c1 | O=C(OCBr)c1[c]c(Cl)ccc1 + [H] | 483.6 |
| benzyl | O=C(OCCc1ccccc1)c1cccc(Cl)c1 | O=C(OCCc1ccccc1)c1[c]c(Cl)ccc1 + [H] | 483.7 |
| hydroxy | O=C(OCO)c1cccc(Cl)c1 | O=C(OCO)c1[c]c(Cl)ccc1 + [H] | 483.9 |
| methylthio | CSCOC(=O)c1cccc(Cl)c1 | CSCOC(=O)c1[c]c(Cl)ccc1 + [H] | 483.9 |
| cyano | N#CCOC(=O)c1cccc(Cl)c1 | N#CCOC(=O)c1[c]c(Cl)ccc1 + [H] | 484.2 |
| ethynyl | C#CCOC(=O)c1cccc(Cl)c1 | C#CCOC(=O)c1[c]c(Cl)ccc1 + [H] | 484.2 |
| methylsulfonyl | CS(=O)(=O)COC(=O)c1cccc(Cl)c1 | CS(=O)(=O)COC(=O)c1[c]c(Cl)ccc1 + [H] | 484.5 |
| chloro | O=C(OCCl)c1cccc(Cl)c1 | O=C(OCCl)c1[c]c(Cl)ccc1 + [H] | 484.5 |
| trifluoromethyl | O=C(OCC(F)(F)F)c1cccc(Cl)c1 | O=C(OCC(F)(F)F)c1[c]c(Cl)ccc1 + [H] | 484.6 |
| acetoxy | CC(=O)OCOC(=O)c1cccc(Cl)c1 | CC(=O)OCOC(=O)c1[c]c(Cl)ccc1 + [H] | 484.8 |
| acetamido | CC(=O)NCOC(=O)c1cccc(Cl)c1 | CC(=O)NCOC(=O)c1[c]c(Cl)ccc1 + [H] | 484.8 |